Effects of one substituent, computed (isolated molecules, 298.15 K, from a machine-learned potential, ±2 kJ/mol)

Bond dissociation enthalpy

substituent	molecule	product	bond dissociation enthalpy (kJ/mol)
trimethylsilyl	C[Si](C)(C)C(Cl)CCC(F)F	C[Si](C)(C)C(Cl)C[CH]C(F)F + [H]	424
methoxycarbonyl	COC(=O)C(Cl)CCC(F)F	COC(=O)C(Cl)C[CH]C(F)F + [H]	422
acetamido	CC(=O)NC(Cl)CCC(F)F	CC(=O)NC(Cl)C[CH]C(F)F + [H]	427
H	FC(F)CCCCl	FC(F)[CH]CCCl + [H]	425
4-aminophenyl	Nc1ccc(C(Cl)CCC(F)F)cc1	Nc1ccc(C(Cl)C[CH]C(F)F)cc1 + [H]	422
chloro	FC(F)CCC(Cl)Cl	FC(F)[CH]CC(Cl)Cl + [H]	425
isopropenyl	C=C(C)C(Cl)CCC(F)F	C=C(C)C(Cl)C[CH]C(F)F + [H]	424

Deprotonation enthalpy

substituent	molecule	product	deprotonation enthalpy (kJ/mol)
methoxymethyl	COCCC(=O)OC(C)=O	COC[CH-]C(=O)OC(C)=O	1463
ethynyl	C#CCC(=O)OC(C)=O	C#C[CH-]C(=O)OC(C)=O	1414
difluoromethyl	CC(=O)OC(=O)CC(F)F	CC(=O)OC(=O)[CH-]C(F)F	1413
2-thienyl	CC(=O)OC(=O)Cc1cccs1	CC(=O)OC(=O)[CH-]c1cccs1	1409
cyanomethyl	CC(=O)OC(=O)CCC#N	CC(=O)OC(=O)[CH-]CC#N	1426
methylsulfonyl	CC(=O)OC(=O)CS(C)(=O)=O	CC(=O)OC(=O)[CH-]S(C)(=O)=O	1385
H	CC(=O)OC(C)=O (acetic anhydride)	[CH2-]C(=O)OC(C)=O	1480
4-(trifluoromethyl)phenyl	CC(=O)OC(=O)Cc1ccc(C(F)(F)F)cc1	CC(=O)OC(=O)[CH-]c1ccc(C(F)(F)F)cc1	1394
cyano	CC(=O)OC(=O)CC#N	CC(=O)OC(=O)[CH-]C#N	1368
dimethylamino	CC(=O)OC(=O)CN(C)C	CC(=O)OC(=O)[CH-]N(C)C	1479
isopropyl	CC(=O)OC(=O)CC(C)C	CC(=O)OC(=O)[CH-]C(C)C	1475
carbamoyl	CC(=O)OC(=O)CC(N)=O	CC(=O)OC(=O)[CH-]C(N)=O	1379

Proton affinity

substituent	molecule	product	proton affinity (kJ/mol)
benzyl	O=C(CCF)OC(=O)CCc1ccccc1	O=C(CCF)OC(=[OH+])CCc1ccccc1	849
nitro	O=C(CCF)OC(=O)C[N+](=O)[O-]	O=C(CCF)OC(=[OH+])C[N+](=O)[O-]	803
H	CC(=O)OC(=O)CCF	CC(=[OH+])OC(=O)CCF	828
silyl	O=C(C[SiH3])OC(=O)CCF	O=C(CCF)OC(=[OH+])C[SiH3]	846
bromo	O=C(CBr)OC(=O)CCF	O=C(CCF)OC(=[OH+])CBr	807
methyl	CCC(=O)OC(=O)CCF	CCC(=[OH+])OC(=O)CCF	832
chloromethyl	O=C(CCF)OC(=O)CCCl	O=C(CCF)OC(=[OH+])CCCl	824
methylsulfonyl	CS(=O)(=O)CC(=O)OC(=O)CCF	CS(=O)(=O)CC(=[OH+])OC(=O)CCF	827